# Calculated tautomers (gas phase, 298.15 K, from a machine-learned potential, ±0.02 eV)

tautomer A: tautomer B; ΔH (A to B) (eV); ΔG (A to B) (eV)
- CC(=O)CNC(=O)C(N)N(C)C: C=C(O)CN=C(O)C(N)N(C)C; 1.053; 1.136
- CC(=O)CNC(=O)C(N)N(C)C: CC(=O)CNC(O)C(=N)N(C)C; 0.675; 0.718
- CC(=O)CNC(=O)C(N)N(C)C: C=C(O)CNC(O)C(=N)N(C)C; 1.093; 1.151
- CC(=O)CNC(=O)C(N)N(C)C: CC(O)=CNC(O)C(=N)N(C)C; 1.105; 1.145
- CC(=O)Nc1nc(N(C)c2cnsc2)cc2ncnnc12: C=C(O)N=c1nc(N(C)c2cnsc2)cc2nc[nH]nc1-2; 1.414; 1.429
- CC(=O)Nc1nc(N(C)c2cnsc2)cc2ncnnc12: C=C(O)Nc1nc(N(C)c2cnsc2)cc2ncnnc12; 0.696; 0.720
- CC(=O)Nc1nc(N(C)c2cnsc2)cc2ncnnc12: C=C(O)N=c1[nH]c(N(C)c2cnsc2)cc2ncnnc12; 1.423; 1.429
- CC(=O)Nc1nc(N(C)c2cnsc2)cc2ncnnc12: CC(=O)N=c1[nH]c(N(C)c2cnsc2)cc2ncnnc12; 0.480; 0.455
- COC(=O)c1cnc(C(C)=O)nc1: C=C(O)c1ncc(C(=O)OC)cn1; 0.129; 0.171